Computed electron affinities of radicals (isolated molecules, 298.15 K, ±2 kJ/mol)

| radical | anion | electron affinity (kJ/mol) |
| --- | --- | --- |
| [CH2]S(=O)c1cccc(C=C)c1 | C=Cc1cccc(S([CH2-])=O)c1 | 198.1 |